Distorted molecules, calculated positions (Å) and forces (eV/Å, ±0.009). Atoms in the order of the SMILES, hydrogens last

# C=Cc1cccc(C[S@](C)=O)c1

Energy above the relaxed shape: 0.333 eV

atom x y z Fx Fy Fz
C1 -2.638 -0.155 -2.360 0.434 0.341 0.627
C2 -2.369 0.892 -1.546 -1.585 -0.774 -1.687
C3 -1.417 0.912 -0.501 1.739 0.223 2.200
C4 -0.973 2.154 0.033 -0.318 -0.416 -1.029
C5 0.019 2.206 0.978 0.744 0.048 1.298
C6 0.586 1.023 1.517 -0.542 0.893 -0.497
C7 0.132 -0.214 1.064 -0.486 1.599 -0.422
C8 0.746 -1.422 1.587 -1.143 -1.746 -0.561
S9 1.717 -2.366 0.391 -0.451 -0.086 -2.220
C10 2.794 -1.009 -0.098 1.971 -1.648 0.080
O11 0.864 -2.627 -0.850 0.844 0.238 1.684
C12 -0.882 -0.250 0.086 0.225 -0.348 -0.308
H13 -2.075 -1.075 -2.259 -0.045 0.003 -0.111
H14 -3.397 -0.116 -3.124 -0.030 0.118 0.000
H15 -2.951 1.791 -1.677 -0.029 0.254 -0.089
H16 -1.358 3.078 -0.393 -0.044 -0.180 0.148
H17 0.337 3.184 1.377 -0.113 -0.627 -0.307
H18 1.342 1.089 2.292 -0.042 -0.031 -0.132
H19 -0.025 -2.152 1.851 0.063 -0.023 0.135
H20 1.388 -1.313 2.418 0.658 0.437 0.966
H21 3.524 -1.428 -0.845 -0.911 0.355 0.613
H22 3.398 -0.717 0.773 -0.350 0.201 -0.189
H23 2.224 -0.230 -0.524 -0.595 0.872 -0.334
H24 -1.196 -1.231 -0.275 0.008 0.296 0.137

# COP(=O)(CCl)OC

Energy above the relaxed shape: 5.237 eV

atom x y z Fx Fy Fz
C1 -0.525 -1.004 2.066 -12.588 3.002 -2.611
O2 -0.861 -0.355 0.694 1.693 -0.533 2.198
P3 0.392 0.304 0.049 6.988 -1.139 -6.540
O4 2.036 -0.128 -0.011 -7.228 1.184 1.624
C5 0.272 2.072 0.120 3.096 -0.916 1.871
Cl6 0.562 2.422 1.809 -0.114 0.268 1.890
O7 -0.037 0.211 -1.645 -0.651 4.117 5.092
C8 -0.011 -0.928 -2.225 -0.872 -8.545 -4.546
H9 -1.300 -1.772 2.046 0.674 -0.126 0.467
H10 0.329 -1.249 2.135 11.427 -3.815 0.171
H11 -0.714 -0.293 2.813 -0.609 1.101 0.796
H12 1.007 2.709 -0.292 1.213 -0.497 -1.368
H13 -0.573 2.507 -0.123 -4.618 1.378 -1.199
H14 -0.827 -1.992 -1.913 1.718 3.333 -0.125
H15 0.965 -1.480 -2.201 -0.484 0.686 0.244
H16 -0.270 -0.895 -3.367 0.355 0.500 2.035